Computed reaction enthalpies from bond strengths (gas phase, 298.15 K, bond dissociation enthalpies in kJ/mol, machine-learned potential, ±2 kJ/mol):

C#CCCC(=O)NC + N -> CNC(=O)CCN + C#C; broken C-C in C#CCCC(=O)NC 523.1, N-H in N 448.6; formed C-N in CNC(=O)CCN 367.6, C-H in C#C 557.2; ΔH 971.7 - 924.8 = 46.9 kJ/mol

C#CCCNC(=O)CCC(C)=O + CCl -> C + C#CCCNC(=O)C(Cl)CC(C)=O; broken H-C in C#CCCNC(=O)CCC(C)=O 408.2, C-Cl in CCl 349.7; formed H-C in C 438.0, C-Cl in C#CCCNC(=O)C(Cl)CC(C)=O 331.1; ΔH 757.9 - 769.1 = -11.2 kJ/mol

C#CCNC(=O)CC#N + CCl -> C + C#CC(Cl)NC(=O)CC#N; broken H-C in C#CCNC(=O)CC#N 345.9, C-Cl in CCl 349.7; formed H-C in C 438.0, C-Cl in C#CC(Cl)NC(=O)CC#N 269.1; ΔH 695.6 - 707.1 = -11.5 kJ/mol